# Conformers of CCCC(=O)C(=O)CC1CC1, computed (gas phase, atoms numbered as in the SMILES, hydrogens last, ±0.1 kcal/mol)

conformer: shape | energy above the lowest (kcal/mol)
1: C1-C2-C3-C4 180°; C2-C3-C4-O5 1°; C3-C4-C6-O7 -11°; C4-C6-C8-C9 -85°; C6-C8-C9-C10 155° | 0.00
2: C1-C2-C3-C4 71°; C2-C3-C4-O5 12°; C3-C4-C6-O7 -15°; C4-C6-C8-C9 -83°; C6-C8-C9-C10 154° | 0.02
3: C1-C2-C3-C4 -66°; C2-C3-C4-O5 105°; C3-C4-C6-O7 -18°; C4-C6-C8-C9 -84°; C6-C8-C9-C10 156° | 0.14
4: C1-C2-C3-C4 -180°; C2-C3-C4-O5 1°; C3-C4-C6-O7 0°; C4-C6-C8-C9 176°; C6-C8-C9-C10 -87° | 0.24